## Dissociation curves (calculated, gas phase, molecules kept rigid in the shapes that they have in contact, zero with the same shapes far apart, ±0.4 kJ/mol)

### O=C(Br)C[SiH3] and COC=O (methyl formate), Si···O

distance (Å): interaction energy (kJ/mol)
2.78: -15.5
2.98: -22.4
3.18: -24.1
3.38: -23.1
3.58: -20.8
3.88: -16.7
4.18: -13.0
4.68: -8.5
5.18: -5.5
6.18: -2.6
7.18: -1.3
9.18: -0.5

### C[C@@H](C#N)CF and CN (methylamine), C···N

2.70: -13.4
2.90: -21.0
3.10: -22.7
3.30: -21.7
3.50: -19.4
3.80: -15.5
4.10: -12.0
4.60: -7.7
5.10: -5.0
6.10: -2.2
7.10: -1.2
9.10: -0.4